Calculated conformers of O=C(N[C@@H]1C[C@@H](C(F)F)CCc2ncncc21)C1CCCCC1 (isolated molecules, atoms numbered as in the SMILES, hydrogens last, from a machine-learned potential, ±0.004 eV)

conformer: shape | energy above the lowest (eV)
- 1: O1-C2-N3-C4 1°; C2-N3-C4-C5 -158°; C5-C6-C7-F8 62°; O1-C2-C18-C19 47°; C2 on C18 equatorial | 0.000
- 2: O1-C2-N3-C4 -10°; C2-N3-C4-C5 -79°; C5-C6-C7-F8 176°; O1-C2-C18-C19 91°; C2 on C18 equatorial | 0.030
- 3: O1-C2-N3-C4 2°; C2-N3-C4-C5 -159°; C5-C6-C7-F8 -174°; O1-C2-C18-C19 34°; C2 on C18 equatorial | 0.035
- 4: O1-C2-N3-C4 -8°; C2-N3-C4-C5 -80°; C5-C6-C7-F8 176°; O1-C2-C18-C19 -11°; C2 on C18 axial | 0.040
- 5: O1-C2-N3-C4 -6°; C2-N3-C4-C5 -74°; C5-C6-C7-F8 63°; O1-C2-C18-C19 -39°; C2 on C18 equatorial | 0.054